One bond to hydrogen stretched or pressed: calculated positions (Å) and forces (eV/Å, ±0.009); atoms in the order of the SMILES, hydrogens last

molecule	bond	relaxed length (Å)	length (Å)	force on H, away from its neighbour (eV/Å)	energy above the relaxed shape (eV)
CN(/C=C/S(C)(=O)=O)C[SiH3]	C1–H12	1.092	1.201	-2.567	0.156
CC(=O)O[C@@H]1COC(=O)[C@@H]1S(C)(=O)=O	C6–H19	1.087	1.001	3.725	0.147

**CN(/C=C/S(C)(=O)=O)C[SiH3]**

atom	x (Å)	y (Å)	z (Å)	Fx (eV/Å)	Fy (eV/Å)	Fz (eV/Å)
C1	-2.736	-0.325	-0.457	-1.239	-1.537	1.087
N2	-1.435	-0.297	0.172	-0.179	0.008	0.021
C3	-0.327	-0.679	-0.487	0.039	-0.031	0.001
C4	0.937	-0.721	-0.001	-0.033	0.009	0.014
S5	2.183	-1.345	-1.016	-0.022	0.008	-0.048
C6	3.159	0.064	-1.457	0.044	-0.011	0.012
O7	1.585	-1.837	-2.228	0.009	0.002	0.015
O8	3.029	-2.198	-0.232	0.017	-0.019	0.020
C9	-1.378	0.120	1.565	0.015	-0.009	-0.014
Si10	-0.975	1.960	1.731	0.003	0.019	0.013
H11	-2.625	-0.597	-1.503	-0.043	-0.075	0.032
H12	-3.450	-1.127	0.081	1.499	1.725	-1.170
H13	-3.212	0.656	-0.402	-0.055	-0.088	0.070
H14	-0.482	-0.999	-1.509	-0.005	-0.007	-0.018
H15	1.235	-0.450	1.000	-0.001	0.001	-0.008
H16	3.984	-0.313	-2.059	-0.017	0.010	0.012
H17	2.549	0.755	-2.028	-0.014	0.013	-0.009
H18	3.539	0.528	-0.550	-0.008	-0.005	-0.014
H19	-2.348	-0.084	2.020	-0.007	-0.004	-0.002
H20	-0.650	-0.495	2.099	0.001	-0.001	-0.008
H21	0.347	2.246	1.148	-0.005	-0.003	0.002
H22	-0.990	2.342	3.157	0.002	0.001	-0.006
H23	-2.005	2.726	1.002	0.002	-0.004	-0.001

**CC(=O)O[C@@H]1COC(=O)[C@@H]1S(C)(=O)=O**

atom	x (Å)	y (Å)	z (Å)	Fx (eV/Å)	Fy (eV/Å)	Fz (eV/Å)
C1	-1.659	0.052	-3.006	-0.020	0.021	-0.030
C2	-0.472	0.473	-2.209	0.019	0.011	0.006
O3	-0.019	1.581	-2.114	-0.006	-0.014	-0.003
O4	0.066	-0.590	-1.546	0.005	-0.013	0.021
C5	1.124	-0.252	-0.672	0.063	0.067	-0.035
C6	1.773	-1.532	-0.167	2.444	2.497	-0.607
O7	2.367	-1.167	1.091	0.008	0.055	0.045
C8	1.773	-0.076	1.606	0.023	-0.017	-0.017
O9	2.054	0.381	2.674	-0.004	0.008	0.016
C10	0.733	0.460	0.627	-0.002	-0.041	0.007
S11	-0.914	-0.001	1.203	0.004	0.028	-0.033
C12	-1.064	0.876	2.721	-0.026	-0.012	0.019
O13	-0.882	-1.408	1.473	0.015	-0.023	0.000
O14	-1.874	0.535	0.284	-0.001	-0.002	0.008
H15	-2.457	-0.193	-2.307	-0.007	0.002	0.006
H16	-1.431	-0.837	-3.588	0.003	-0.002	0.003
H17	-1.968	0.867	-3.652	0.006	-0.017	0.012
H18	1.843	0.380	-1.191	-0.020	0.003	0.012
H19	1.084	-2.241	-0.013	-2.556	-2.643	0.595
H20	2.566	-1.894	-0.812	0.025	0.054	-0.014
H21	0.761	1.544	0.561	-0.001	0.025	-0.003
H22	-1.062	1.941	2.511	0.006	0.010	-0.002
H23	-2.029	0.570	3.123	0.017	0.005	-0.005
H24	-0.254	0.597	3.387	0.000	-0.002	0.000